Bond lengths and angles, computed (isolated molecules, atoms numbered as in the SMILES, hydrogens last)

**CS(=O)(=O)COCC(F)F**

bond	length (Å)
C1-S2	1.764
S2=O3	1.433
S2=O4	1.436
S2-C5	1.796
C5-O6	1.398
O6-C7	1.420
C7-C8	1.508
C8-F9	1.361
C8-F10	1.355
C1-H11	1.086
C1-H12	1.087
C1-H13	1.086
C5-H14	1.091
C5-H15	1.088
C7-H16	1.088
C7-H17	1.089
C8-H18	1.088

angle	value (degrees)
C1-S2-O3	109.1
C1-S2-O4	107.9
C1-S2-C5	103.3
O3-S2-O4	120.6
O3-S2-C5	106.7
O4-S2-C5	107.9
S2-C5-O6	111.7
C5-O6-C7	115.1
O6-C7-C8	109.6
C7-C8-F9	110.0
C7-C8-F10	108.9
F9-C8-F10	107.5

**COC(=O)O/C=C\c1ccccc1**

bond	length (Å)
C1-O2	1.433
O2-C3	1.326
C3=O4	1.199
C3-O5	1.346
O5-C6	1.380
C6=C7	1.335
C7-C8	1.463
C8:C9	1.401
C9:C10	1.388
C10:C11	1.390
C11:C12	1.391
C12:C13	1.389
C13:C8	1.402
C1-H14	1.086
C1-H15	1.083
C1-H16	1.086
C6-H17	1.078
C7-H18	1.082
C9-H19	1.082
C10-H20	1.081
C11-H21	1.081
C12-H22	1.081
C13-H23	1.078

angle	value (degrees)
C1-O2-C3	113.7
O2-C3-O4	126.5
O2-C3-O5	107.0
O4-C3-O5	126.4
C3-O5-C6	116.2
O5-C6-C7	121.7
C6-C7-C8	130.6
C7-C8-C9	117.4
C7-C8-C13	124.3
C9-C8-C13	118.2
C8-C9-C10	121.3
C9-C10-C11	119.9
C10-C11-C12	119.5
C11-C12-C13	120.8

**CC(=O)Oc1ccncc1C#N**

bond	length (Å)
C1-C2	1.492
C2=O3	1.193
C2-O4	1.383
O4-C5	1.373
C5:C6	1.380
C6:C7	1.390
C7:N8	1.336
N8:C9	1.330
C9:C10	1.396
C10-C11	1.429
C11#N12	1.158
C10:C5	1.394
C1-H13	1.089
C1-H14	1.084
C1-H15	1.087
C6-H16	1.079
C7-H17	1.081
C9-H18	1.082

angle	value (degrees)
C1-C2-O3	127.7
C1-C2-O4	110.1
O3-C2-O4	122.2
C2-O4-C5	116.0
O4-C5-C6	120.3
O4-C5-C10	120.4
C6-C5-C10	119.1
C5-C6-C7	117.9
C6-C7-N8	124.1
C7-N8-C9	117.2
N8-C9-C10	123.5
C9-C10-C11	121.5
C9-C10-C5	118.1
C11-C10-C5	120.3

**C=C(C)c1ccc(Br)o1**

bond	length (Å)
C1=C2	1.339
C2-C3	1.501
C2-C4	1.452
C4:C5	1.363
C5:C6	1.431
C6:C7	1.354
C7-Br8	1.851
C7:O9	1.351
O9:C4	1.371
C1-H10	1.080
C1-H11	1.080
C3-H12	1.090
C3-H13	1.090
C3-H14	1.087
C5-H15	1.075
C6-H16	1.074

angle	value (degrees)
C1-C2-C3	122.8
C1-C2-C4	121.8
C3-C2-C4	115.4
C2-C4-C5	132.2
C2-C4-O9	118.2
C5-C4-O9	109.6
C4-C5-C6	107.0
C5-C6-C7	105.1
C6-C7-Br8	131.7
C6-C7-O9	111.9
Br8-C7-O9	116.4
C7-O9-C4	106.5

**CNC1CCCCCCC1**

bond	length (Å)
C1-N2	1.454
N2-C3	1.464
C3-C4	1.531
C4-C5	1.535
C5-C6	1.529
C6-C7	1.530
C7-C8	1.535
C8-C9	1.534
C9-C10	1.525
C10-C3	1.523
C1-H11	1.089
C1-H12	1.098
C1-H13	1.088
N2-H14	1.011
C3-H15	1.103
C4-H16	1.090
C4-H17	1.091
C5-H18	1.091
C5-H19	1.092
C6-H20	1.095
C6-H21	1.093
C7-H22	1.092
C7-H23	1.094
C8-H24	1.091
C8-H25	1.090
C9-H26	1.093
C9-H27	1.093
C10-H28	1.092
C10-H29	1.095

angle	value (degrees)
C1-N2-C3	114.1
N2-C3-C4	109.1
N2-C3-C10	107.4
C4-C3-C10	114.4
C3-C4-C5	114.7
C4-C5-C6	115.4
C5-C6-C7	118.2
C6-C7-C8	115.3
C7-C8-C9	115.3
C8-C9-C10	117.6
C9-C10-C3	117.3

**CS(=O)(=O)[C@H](CN)c1ccccc1**

bond	length (Å)
C1-S2	1.765
S2=O3	1.438
S2=O4	1.436
S2-C5	1.801
C5-C6	1.534
C6-N7	1.457
C5-C8	1.504
C8:C9	1.395
C9:C10	1.391
C10:C11	1.390
C11:C12	1.391
C12:C13	1.390
C13:C8	1.397
C1-H14	1.087
C1-H15	1.086
C1-H16	1.087
C5-H17	1.091
C6-H18	1.090
C6-H19	1.096
N7-H20	1.012
N7-H21	1.010
C9-H22	1.083
C10-H23	1.081
C11-H24	1.081
C12-H25	1.081
C13-H26	1.080

angle	value (degrees)
C1-S2-O3	108.0
C1-S2-O4	108.2
C1-S2-C5	104.1
O3-S2-O4	119.0
O3-S2-C5	107.7
O4-S2-C5	108.7
S2-C5-C6	108.2
S2-C5-C8	111.2
C6-C5-C8	113.7
C5-C6-N7	110.6
C5-C8-C9	119.5
C5-C8-C13	121.4
C9-C8-C13	119.1
C8-C9-C10	120.7